# Enthalpies of isomers (computed, gas phase, 298.15 K)

## C12H17F2N3O (±3 kJ/mol)

isomer: ΔH relative to the lowest isomer listed (kJ/mol)
O=C(NC1CCCCCC1)c1cnn(C(F)F)c1: 0
FC(F)[C@H]1C[C@H](COc2nc[nH]n2)[C@@H]2CCC[C@@H]21: 22
C[C@H](c1cnncc1C(F)(F)C(N)=O)C(C)(C)C: 43
C=CCO[C@H](NC)Nc1cccc(NC(F)F)c1: 93

## C7H9F3N2 (±0.9 kJ/mol)

CN(/C=C/C(F)(F)F)CCC#N: 0
CN(/C=C\C(F)(F)F)CCC#N: 21